## Proton affinities (computed, gas phase, 298.15 K, ±0.4 kcal/mol)

### Nc1cnon1

| ion formed | atom | proton affinity (kcal/mol) |
| --- | --- | --- |
| Nc1cno[nH+]1 | N | 198.1 |
| [NH3+]c1cnon1 | N | 186.0 |

### Nc1cnsc1

| ion formed | atom | proton affinity (kcal/mol) |
| --- | --- | --- |
| Nc1c[nH+]sc1 | N | 214.1 |
| [NH3+]c1cnsc1 | N | 201.6 |

### Nc1cnsc1B(O)O

| ion formed | atom | proton affinity (kcal/mol) |
| --- | --- | --- |
| Nc1c[nH+]sc1B(O)O | N | 221.0 |
| [NH3+]c1cnsc1B(O)O | N | 212.0 |
| Nc1cnsc1B(O)[OH2+] | O | 182.3 |

### Nc1cnsc1NC(=O)C#Cc1nccc(C(N)C=NO)n1

| ion formed | atom | proton affinity (kcal/mol) |
| --- | --- | --- |
| Nc1c[nH+]sc1NC(=O)C#Cc1nccc(C(N)C=NO)n1 | N | 227.2 |
| Nc1cnsc1NC(=O)C#Cc1nccc(C(N)C=NO)[nH+]1 | N | 223.4 |
| Nc1cnsc1NC(=O)C#Cc1nccc(C([NH3+])C=NO)n1 | N | 223.0 |
| Nc1cnsc1NC(=O)C#Cc1nc(C(N)C=NO)cc[nH+]1 | N | 217.9 |
| NC(C=NO)c1ccnc(C#CC(=O)Nc2sncc2[NH3+])n1 | N | 217.1 |
| Nc1cnsc1NC(=O)C#Cc1nccc(C(N)C=[NH+]O)n1 | N | 213.0 |
| Nc1cnsc1NC(=[OH+])C#Cc1nccc(C(N)C=NO)n1 | O | 210.9 |

### Nc1cnsn1

| ion formed | atom | proton affinity (kcal/mol) |
| --- | --- | --- |
| Nc1cns[nH+]1 | N | 206.6 |
| Nc1c[nH+]sn1 | N | 203.5 |
| [NH3+]c1cnsn1 | N | 195.0 |

### Nc1coc(CCO)n1

| ion formed | atom | proton affinity (kcal/mol) |
| --- | --- | --- |
| Nc1coc(CCO)[nH+]1 | N | 223.5 |